Calculated bond dissociation enthalpies (gas phase, 298.15 K, from a machine-learned potential, ±2 kJ/mol)

Cc1ccc(C=O)nn1:

bond: radicals formed | bond dissociation enthalpy (kJ/mol)
C-H: [CH2]c1ccc(C=O)nn1 + [H] | 381.6
C-H: Cc1ccc([C]=O)nn1 + [H] | 393.2
C-C: Cc1cc[c]nn1 + [CH]=O | 398.0
C-C: [CH3] + O=Cc1cc[c]nn1 | 430.2
C-H: Cc1[c]cc(C=O)nn1 + [H] | 465.4
C-H: Cc1c[c]c(C=O)nn1 + [H] | 474.6

C=CC(O)CO:

C-C: C=C[CH]O + [CH2]O | 292.1
C-H: C=C[C](O)CO + [H] | 334.4
C-O: C=C[CH]CO + [OH] | 351.5
C-H: C=CC(O)[CH]O + [H] | 399.1
C-C: [CH]=C + O[CH]CO | 404.5
C-O: [CH2]C(O)C=C + [OH] | 404.7
O-H: C=CC(O)C[O] + [H] | 443.6
O-H: C=CC([O])CO + [H] | 446.3
C-H: C=[C]C(O)CO + [H] | 455.4
C-H: [CH]=CC(O)CO + [H] | 464.9

CN(C)CCCCCS:

C-S: [CH2]CCCCN(C)C + [SH] | 313.5
C-N: [CH3] + C[N]CCCCCS | 325.7
C-N: C[N]C + [CH2]CCCCS | 331.8
C-C: [CH2]N(C)C + [CH2]CCCS | 338.3
C-C: [CH2]CCCN(C)C + [CH2]S | 348.4
S-H: CN(C)CCCCC[S] + [H] | 363.8
C-C: [CH2]CCN(C)C + [CH2]CS | 369.1
C-C: [CH2]CN(C)C + [CH2]CCS | 371.2
C-H: CN(C)[CH]CCCCS + [H] | 385.4
C-H: [CH2]N(C)CCCCCS + [H] | 387.3
C-H: CN(C)CCCC[CH]S + [H] | 388.1
C-H: CN(C)CC[CH]CCS + [H] | 405.3
C-H: CN(C)CCC[CH]CS + [H] | 408.8
C-H: CN(C)C[CH]CCCS + [H] | 411.9

Cc1cc(Cl)n[nH]1:

C-H: [CH2]c1cc(Cl)n[nH]1 + [H] | 377.2
C-Cl: Cc1c[c]n[nH]1 + [Cl] | 417.4
N-H: CC1=CC(Cl)=N[N]1 + [H] | 428.2
C-C: [CH3] + Clc1c[c][nH]n1 | 466.9
C-H: Cc1[c]c(Cl)n[nH]1 + [H] | 509.9

CS(=O)(=O)OCC1CO1:

C-S: [CH3] + O=[S](=O)OCC1CO1 | 328.1
O-S: C[S](=O)=O + [O]CC1CO1 | 341.4
C-O: CS([O])(=O)=O + [CH2]C1CO1 | 354.2
C-H: CS(=O)(=O)O[CH]C1CO1 + [H] | 400.8
C-C: [CH2]OS(C)(=O)=O + [CH]1CO1 | 401.2
C-H: CS(=O)(=O)OC[C]1CO1 + [H] | 434.9
C-H: CS(=O)(=O)OCC1[CH]O1 + [H] | 435.5
C-H: [CH2]S(=O)(=O)OCC1CO1 + [H] | 441.0

OCc1ccc(S)cn1:

C-H: O[CH]c1ccc(S)cn1 + [H] | 331.1
S-H: OCc1ccc([S])cn1 + [H] | 336.0
C-O: [OH] + [CH2]c1ccc(S)cn1 | 349.0
C-S: OCc1cc[c]cn1 + [SH] | 369.4
C-C: [CH2]O + Sc1cc[c]nc1 | 411.0
O-H: [O]Cc1ccc(S)cn1 + [H] | 444.2
C-H: OCc1ccc(S)[c]n1 + [H] | 453.2
C-H: OCc1c[c]c(S)cn1 + [H] | 471.8
C-H: OCc1[c]cc(S)cn1 + [H] | 473.9